**Electron affinities of radicals (calculated, gas phase, 298.15 K, ±1.9 kJ/mol)**

radical,anion,electron affinity (kJ/mol)
CC1(N)CC(N[NH])N1,CC1(N)CC(N[NH-])N1,33.6
CC1(N)CC([N]N)N1,CC1(N)CC([N-]N)N1,44.8
CC1(N)CC(NN)[N]1,CC1(N)CC(NN)[N-]1,133.6
CC1([NH])CC(NN)N1,CC1([NH-])CC(NN)N1,140.4